Conformers, computed (isolated molecules, atoms numbered as in the SMILES, hydrogens last, machine-learned potential, ±0.4 kJ/mol):

NC(=O)c1cc(Cc2ccccc2)ccn1:

conformer	shape	energy above the lowest (kJ/mol)
1	H17-N1-C2-O3 -1°; N1-C2-C4-C5 179°; C5-C6-C7-C8 152°; C6-C7-C8-C9 -71°	0.00
2	H17-N1-C2-O3 0°; N1-C2-C4-C5 -179°; C5-C6-C7-C8 -128°; C6-C7-C8-C9 65°	0.13
3	H17-N1-C2-O3 0°; N1-C2-C4-C5 178°; C5-C6-C7-C8 114°; C6-C7-C8-C9 -68°	0.34
4	H17-N1-C2-O3 180°; N1-C2-C4-C5 179°; C5-C6-C7-C8 -99°; C6-C7-C8-C9 77°	0.92
5	H17-N1-C2-O3 -179°; N1-C2-C4-C5 180°; C5-C6-C7-C8 61°; C6-C7-C8-C9 68°	1.51

NC(=O)c1cc(S)ccn1:

conformer	shape	energy above the lowest (kJ/mol)
1	H11-N1-C2-O3 -179°; N1-C2-C4-C5 180°; C5-C6-S7-H14 2°	0.00
2	H11-N1-C2-O3 1°; N1-C2-C4-C5 -180°; C5-C6-S7-H14 -180°	1.53

NC(=O)c1ccnc(-c2ccccc2)c1:

conformer	shape	energy above the lowest (kJ/mol)
1	H16-N1-C2-O3 9°; N1-C2-C4-C5 -20°; N7-C8-C9-C10 -155°	0.00
2	H16-N1-C2-O3 -161°; N1-C2-C4-C5 -158°; N7-C8-C9-C10 -154°	0.35

NC(=O)c1ccnc(C(=O)O)c1:

conformer	shape	energy above the lowest (kJ/mol)
1	H13-N1-C2-O3 -5°; N1-C2-C4-C5 -165°; N7-C8-C9-O10 180°; C8-C9-O11-H17 0°; hydrogen bond O11-H···N7 1.99 Å	0.00
2	H13-N1-C2-O3 9°; N1-C2-C4-C5 -23°; N7-C8-C9-O10 179°; C8-C9-O11-H17 0°; hydrogen bond O11-H···N7 1.99 Å	6.67
3	H13-N1-C2-O3 -7°; N1-C2-C4-C5 -164°; N7-C8-C9-O10 178°; C8-C9-O11-H17 -180°	14.92
4	H13-N1-C2-O3 9°; N1-C2-C4-C5 -22°; N7-C8-C9-O10 -180°; C8-C9-O11-H17 -180°	19.98
5	H13-N1-C2-O3 -163°; N1-C2-C4-C5 -162°; N7-C8-C9-O10 -1°; C8-C9-O11-H17 180°	21.81